Bonds broken and formed, calculated (isolated molecules, 298.15 K, bond dissociation enthalpies in kcal/mol, machine-learned potential, ±0.6 kcal/mol):

C#Cc1ccc(-c2ccccc2)cn1 + hydrogen sulfide (S) -> C#Cc1ccc(S)cn1 + benzene (c1ccccc1): ΔH 8.9 kcal/mol
  broken: C-C in C#Cc1ccc(-c2ccccc2)cn1 119.0, S-H in hydrogen sulfide (S) 90.9
  formed: C-S in C#Cc1ccc(S)cn1 88.4, C-H in benzene (c1ccccc1) 112.6

CN(C)C(=O)CCC(=O)O + ammonia (N) -> NC(=O)CCC(=O)O + dimethylamine (CNC): ΔH 5.2 kcal/mol
  broken: C-N in CN(C)C(=O)CCC(=O)O 91.7, N-H in ammonia (N) 107.2
  formed: C-N in NC(=O)CCC(=O)O 99.9, N-H in dimethylamine (CNC) 93.8

CCOC(=O)C(N)C(=O)OC + chloromethane (CCl) -> CCOC(=O)C(C)N + COC(=O)Cl: ΔH -1.9 kcal/mol
  broken: C-C in CCOC(=O)C(N)C(=O)OC 71.8, C-Cl in chloromethane (CCl) 83.6
  formed: C-C in CCOC(=O)C(C)N 71.3, C-Cl in COC(=O)Cl 86.0

Nc1cccnc1-c1ccccc1 + hydrogen fluoride (F) -> Fc1cccnc1-c1ccccc1 + ammonia (N): ΔH 8.5 kcal/mol
  broken: C-N in Nc1cccnc1-c1ccccc1 102.1, F-H in hydrogen fluoride (F) 136.3
  formed: C-F in Fc1cccnc1-c1ccccc1 122.7, N-H in ammonia (N) 107.2